Conformers, calculated (isolated molecules, atoms numbered as in the SMILES, hydrogens last, ±0.1 kcal/mol):

C=Cn1nnc2nnccc21:

conformer	shape	energy above the lowest (kcal/mol)
1	C1-C2-N3-N4 179°	0.00
2	C1-C2-N3-N4 0°	0.56

C#Cn1c(C(=O)O[C@](Cl)(CC)CCN)cnc1F:

conformer	shape	energy above the lowest (kcal/mol)
1	N3-C4-C5-O6 3°; C4-C5-O7-C8 176°; C5-O7-C8-Cl9 -177°; O7-C8-C10-C11 47°; O7-C8-C12-C13 -45°	0.00
2	N3-C4-C5-O6 -1°; C4-C5-O7-C8 180°; C5-O7-C8-Cl9 -179°; O7-C8-C10-C11 46°; O7-C8-C12-C13 -46°	0.81
3	N3-C4-C5-O6 -1°; C4-C5-O7-C8 177°; C5-O7-C8-Cl9 -66°; O7-C8-C10-C11 55°; O7-C8-C12-C13 48°	1.05
4	N3-C4-C5-O6 3°; C4-C5-O7-C8 175°; C5-O7-C8-Cl9 -177°; O7-C8-C10-C11 173°; O7-C8-C12-C13 -57°	1.12
5	N3-C4-C5-O6 0°; C4-C5-O7-C8 -179°; C5-O7-C8-Cl9 65°; O7-C8-C10-C11 -50°; O7-C8-C12-C13 -178°	1.35